**Tautomers (calculated, isolated molecules, 298.15 K, from a machine-learned potential, ±1.7 kJ/mol)**

tautomer A: tautomer B, ΔH (A to B) (kJ/mol), ΔG (A to B) (kJ/mol)
Nc1cnnnc1C=O: N=C1C=NN=NC1=CO, 77, 80
Nc1cnnnc1C=O: N=C1C=NN=NC1C=O, 150, 147
Nc1cnnnc1C=O: N=c1cn[nH]nc1C=O, 36, 36
Nc1cnns1: N=c1cn[nH]s1, 55, 56